Isomers (calculated, gas phase, 298.15 K, machine-learned potential, ±0.009 eV)

**C5H9N3O2**

isomer,ΔH relative to the lowest isomer listed (eV)
CC(=O)N[C@@H]1C(=O)N[C@H]1N,0.000
CC(=O)N[C@@H]1C(=O)N[C@@H]1N,0.005

**C10H18O**

isomer,ΔH relative to the lowest isomer listed (eV)
C1CCC[C@@H]2OCC[C@H]2CC1,0.000
C1CCC[C@@H]2OCC[C@@H]2CC1,0.017

**C5H6FNO**

isomer,ΔH relative to the lowest isomer listed (eV)
O=C/N=C/C=C/CF,0.000
O=C/N=C\C=C\CF,0.056
O=C/N=C/C=C\CF,0.090
O=C/N=C\C=C/CF,0.177

**C5H8FN**

isomer,ΔH relative to the lowest isomer listed (eV)
C=CC/N=C/CF,0.000
C=CC/N=C\CF,0.142

**C6H10O4**

isomer,ΔH relative to the lowest isomer listed (eV)
COC/C(O)=C/OC(C)=O,0.000
COC/C(O)=C\OC(C)=O,0.059

**C8H13O3P**

isomer,ΔH relative to the lowest isomer listed (eV)
COC(=O)/C=C\[C@@H](C=O)P(C)C,0.000
COC(=O)/C=C/[C@@H](C=O)P(C)C,0.033